Computed forces (±0.014 nN), one bond to hydrogen stretched or pressed. Atoms in the order of the SMILES, hydrogens last

molecule                        bond    relaxed length (pm)  length (pm)  force on H, away from its neighbour (nN)  energy above the relaxed shape (zJ)
O=C(O)CC1=C[C@@H]2C=CC[C@H]1C2  O3–H13  96.5                 84.8         14.193                                    72